## Conformers, calculated (isolated molecules, atoms numbered as in the SMILES, hydrogens last, machine-learned potential, ±0.4 kJ/mol)

### C[C@H]1C[C@@H]2[C@H](CCOC(=O)[C@H]3CCCSC3)CCN[C@H]2CN1

conformer	shape	relative energy (kJ/mol)
1	C4-C5-C6-C7 179°; C5-C6-C7-O8 83°; C6-C7-O8-C9 -175°; C7-O8-C9-O10 0°; O8-C9-C11-C12 -53°	0.0
2	C4-C5-C6-C7 157°; C5-C6-C7-O8 -65°; C6-C7-O8-C9 -128°; C7-O8-C9-O10 -5°; O8-C9-C11-C12 161°	0.7
3	C4-C5-C6-C7 175°; C5-C6-C7-O8 75°; C6-C7-O8-C9 81°; C7-O8-C9-O10 0°; O8-C9-C11-C12 63°	3.4
4	C4-C5-C6-C7 64°; C5-C6-C7-O8 54°; C6-C7-O8-C9 -112°; C7-O8-C9-O10 -10°; O8-C9-C11-C12 -125°	4.4
5	C4-C5-C6-C7 -68°; C5-C6-C7-O8 177°; C6-C7-O8-C9 83°; C7-O8-C9-O10 2°; O8-C9-C11-C12 67°	11.4

### C[C@H]1C[C@@H]2[C@H](S[C@@H](Sc3nn[nH]n3)[C@H](OC(F)(F)F)[C@@H]2Cl)S1

conformer	shape	relative energy (kJ/mol)
1	S6-C7-S8-C9 55°; C7-S8-C9-N10 43°; C7-C14-O15-C16 135°; C14-O15-C16-F17 -64°; C3 on C4 equatorial; S22 on C5 equatorial; S8 on C7 equatorial; O15 on C14 equatorial; Cl21 on C20 axial	0.0
2	S6-C7-S8-C9 -80°; C7-S8-C9-N10 -22°; C7-C14-O15-C16 133°; C14-O15-C16-F17 -60°; C3 on C4 equatorial; S22 on C5 equatorial; S8 on C7 equatorial; O15 on C14 equatorial; Cl21 on C20 axial	3.0
3	S6-C7-S8-C9 -82°; C7-S8-C9-N10 -17°; C7-C14-O15-C16 134°; C14-O15-C16-F17 59°; C3 on C4 equatorial; S22 on C5 equatorial; S8 on C7 equatorial; O15 on C14 equatorial; Cl21 on C20 axial	3.0
4	S6-C7-S8-C9 -144°; C7-S8-C9-N10 -166°; C7-C14-O15-C16 138°; C14-O15-C16-F17 180°; C3 on C4 equatorial; S22 on C5 equatorial; S8 on C7 equatorial; O15 on C14 equatorial; Cl21 on C20 axial	5.1

### C[C@H]1C[C@@H]2[C@H](S[C@@H](Sc3nn[nH]n3)[C@@H](OC(F)(F)F)[C@@H]2Cl)S1

conformer	shape	relative energy (kJ/mol)
1	S6-C7-S8-C9 -84°; C7-S8-C9-N10 -19°; C7-C14-O15-C16 -137°; C14-O15-C16-F17 -58°; C3 on C4 equatorial; S22 on C5 equatorial; S8 on C7 equatorial; O15 on C14 axial; Cl21 on C20 axial	0.0
2	S6-C7-S8-C9 -160°; C7-S8-C9-N10 -1°; C7-C14-O15-C16 -133°; C14-O15-C16-F17 61°; C3 on C4 equatorial; S22 on C5 equatorial; S8 on C7 equatorial; O15 on C14 axial; Cl21 on C20 axial	0.4
3	S6-C7-S8-C9 -84°; C7-S8-C9-N10 170°; C7-C14-O15-C16 -138°; C14-O15-C16-F17 -177°; C3 on C4 equatorial; S22 on C5 equatorial; S8 on C7 equatorial; O15 on C14 axial; Cl21 on C20 axial	2.2
4	S6-C7-S8-C9 -160°; C7-S8-C9-N10 179°; C7-C14-O15-C16 -133°; C14-O15-C16-F17 -60°; C3 on C4 equatorial; S22 on C5 equatorial; S8 on C7 equatorial; O15 on C14 axial; Cl21 on C20 axial	3.0

### C[C@H]1C[C@H]2C[C@@H](C(C)(C)C)C[C@H]2C[C@@H]1Br

conformer	shape	relative energy (kJ/mol)
1	C5-C6-C7-C8 176°	0.0
2	C5-C6-C7-C8 61°; C1 on C2 axial; C5 on C4 axial; C11 on C12 equatorial; Br15 on C14 axial	1.4
3	C5-C6-C7-C8 -175°	3.0

### C[C@H]1C[C@H]2C[C@H](C(F)(F)F)[C@H]2[C@@H]2OCC[C@@H]21

conformer	shape	relative energy (kJ/mol)
1	C5-C6-C7-F8 -172°	0.0
2	C5-C6-C7-F8 71°	9.0
3	C5-C6-C7-F8 70°	28.0

### C[C@H]1C[C@H]2C[C@@H](C(F)(F)F)[C@H]2[C@H]2OCC[C@H]21

conformer	shape	relative energy (kJ/mol)
1	C5-C6-C7-F8 -97°	0.0
2	C5-C6-C7-F8 -55°	14.4
3	C5-C6-C7-F8 142°; C1 on C2 axial; C5 on C4 axial; C6 on C11 axial; O13 on C12 axial; C15 on C16 equatorial	22.6